**Computed reaction enthalpies from bond strengths (gas phase, 298.15 K, bond dissociation enthalpies in kcal/mol, machine-learned potential, ±0.6 kcal/mol)**

CC(=O)CCC(=O)OC(=O)COc1ccccc1 + C → CC(=O)OC(=O)COc1ccccc1 + CCC(C)=O; broken C-C in CC(=O)CCC(=O)OC(=O)COc1ccccc1 93.6, C-H in C 104.7; formed C-C in CC(=O)OC(=O)COc1ccccc1 93.6, C-H in CCC(C)=O 101.7; ΔH 198.3 - 195.3 = 3.0 kcal/mol

C=C(C(C)C)C1CO1 + N → NC1CO1 + C=CC(C)C; broken C-C in C=C(C(C)C)C1CO1 104.4, N-H in N 107.2; formed C-N in NC1CO1 97.5, C-H in C=CC(C)C 107.9; ΔH 211.6 - 205.4 = 6.2 kcal/mol